Reaction enthalpies from bond strengths, computed (gas phase, 298.15 K, bond dissociation enthalpies in kJ/mol, ±2 kJ/mol)

O=C(O)c1cnn[nH]1 + C -> COC(=O)c1cnn[nH]1 + [H][H]: ΔH 92.0 kJ/mol
  broken: O-H in O=C(O)c1cnn[nH]1 471.7, C-H in C 438.0
  formed: O-C in COC(=O)c1cnn[nH]1 382.3, H-H in [H][H] 435.4

O=C(O)c1cnncn1 + Cl -> Clc1cnncn1 + O=CO: ΔH 45.3 kJ/mol
  broken: C-C in O=C(O)c1cnncn1 403.1, Cl-H in Cl 431.1
  formed: C-Cl in Clc1cnncn1 377.3, C-H in O=CO 411.6